Calculated vibrations (isolated molecules, harmonic)

CNc1cc2[nH]c(C(F)F)nc2c(SC)c1OC[C@H](N)C#CC=O, C15H16F2N4O2S

Harmonic vibrations (cm^-1): 18, 22, 31, 40, 46, 52, 59, 74, 100, 106, 120, 129, 144, 146, 160, 173, 194, 203, 225, 233, 240, 259, 277, 296, 317, 337, 344, 370, 389, 418, 458, 466, 476, 498, 508, 533, 564, 583, 602, 606, 678, 711, 726, 732, 745, 771, 784, 807, 811, 830, 890, 895, 929, 973, 985, 1000, 1012, 1018, 1032, 1045, 1083, 1086, 1124, 1145, 1147, 1156, 1176, 1199, 1210, 1218, 1261, 1277, 1283, 1349, 1354, 1357, 1370, 1375, 1382, 1390, 1412, 1417, 1451, 1461, 1467, 1484, 1497, 1501, 1504, 1512, 1525, 1547, 1602, 1616, 1660, 1668, 1715, 2271, 2997, 3002, 3037, 3056, 3057, 3069, 3097, 3144, 3146, 3154, 3182, 3216, 3505, 3596, 3600, 3670
Zero-point energy: 795.3 kJ/mol
Entropy at 298.15 K (vibrations below 60 cm^-1 counted as 60): 708.6 J/(mol K)
Rotational constants (GHz): 0.399, 0.113, 0.091

CNc1cc2cc(F)ccc2cc1Cl, C11H9ClFN

Harmonic vibrations (cm^-1): 74, 85, 140, 168, 206, 210, 224, 297, 310, 331, 371, 396, 434, 440, 476, 487, 524, 589, 619, 648, 693, 739, 755, 810, 813, 824, 833, 881, 899, 966, 991, 1022, 1106, 1137, 1157, 1169, 1182, 1228, 1258, 1284, 1295, 1333, 1410, 1415, 1455, 1464, 1490, 1496, 1525, 1536, 1576, 1625, 1653, 1679, 3005, 3077, 3145, 3184, 3196, 3200, 3204, 3219, 3635
Zero-point energy: 458.1 kJ/mol
Entropy at 298.15 K (vibrations below 60 cm^-1 counted as 60): 448.2 J/(mol K)
Rotational constants (GHz): 1.215, 0.354, 0.275

CNc1cc2ccccc2cc1NC, C12H14N2

Harmonic vibrations (cm^-1): 83, 84, 128, 187, 188, 212, 238, 253, 309, 336, 348, 356, 436, 464, 466, 483, 563, 579, 619, 627, 693, 701, 743, 754, 768, 794, 840, 866, 880, 890, 933, 963, 988, 1042, 1052, 1096, 1140, 1152, 1156, 1163, 1176, 1182, 1214, 1215, 1273, 1292, 1300, 1374, 1397, 1432, 1459, 1462, 1486, 1490, 1497, 1500, 1505, 1527, 1532, 1537, 1569, 1632, 1653, 1685, 2998, 3000, 3088, 3089, 3137, 3138, 3168, 3172, 3189, 3195, 3196, 3203, 3549, 3552
Zero-point energy: 625.9 kJ/mol
Entropy at 298.15 K (vibrations below 60 cm^-1 counted as 60): 442.7 J/(mol K)
Rotational constants (GHz): 1.101, 0.518, 0.354

CNc1cc2conc2cc1C, C9H10N2O

Harmonic vibrations (cm^-1): 95, 132, 157, 207, 234, 259, 307, 334, 361, 396, 436, 443, 460, 548, 576, 601, 677, 732, 747, 783, 800, 826, 863, 875, 927, 943, 1028, 1063, 1077, 1139, 1150, 1176, 1185, 1237, 1266, 1301, 1337, 1380, 1416, 1449, 1467, 1492, 1494, 1497, 1514, 1533, 1552, 1567, 1614, 1707, 2996, 3025, 3080, 3089, 3136, 3139, 3199, 3218, 3276, 3630
Zero-point energy: 467.4 kJ/mol
Entropy at 298.15 K (vibrations below 60 cm^-1 counted as 60): 409.1 J/(mol K)
Rotational constants (GHz): 1.838, 0.691, 0.506

CNc1cc2sc(CCc3nccnn3)nc2cn1, C12H12N6S

Harmonic vibrations (cm^-1): 17, 22, 37, 56, 96, 99, 138, 180, 189, 197, 233, 267, 304, 367, 374, 384, 406, 431, 447, 456, 519, 533, 564, 597, 612, 635, 646, 660, 672, 735, 767, 811, 821, 828, 843, 875, 913, 944, 954, 957, 1004, 1020, 1032, 1072, 1073, 1101, 1106, 1116, 1159, 1174, 1182, 1228, 1243, 1265, 1280, 1297, 1304, 1335, 1346, 1373, 1414, 1430, 1455, 1461, 1480, 1483, 1488, 1498, 1525, 1545, 1574, 1576, 1590, 1601, 1648, 3002, 3063, 3070, 3075, 3119, 3134, 3142, 3178, 3178, 3207, 3218, 3637
Zero-point energy: 622.6 kJ/mol
Entropy at 298.15 K (vibrations below 60 cm^-1 counted as 60): 541.5 J/(mol K)
Rotational constants (GHz): 0.695, 0.207, 0.181

CNc1ccc(B(O)O)o1, C5H8BNO3

Harmonic vibrations (cm^-1): 67, 78, 109, 149, 187, 224, 310, 319, 381, 400, 494, 499, 547, 600, 621, 684, 703, 728, 754, 876, 938, 952, 985, 1007, 1030, 1102, 1151, 1160, 1184, 1233, 1292, 1371, 1403, 1406, 1462, 1497, 1512, 1532, 1598, 1654, 3010, 3094, 3146, 3256, 3275, 3602, 3885, 3891
Zero-point energy: 367.0 kJ/mol
Entropy at 298.15 K (vibrations below 60 cm^-1 counted as 60): 412.0 J/(mol K)
Rotational constants (GHz): 3.768, 0.697, 0.592